Calculated isomers (gas phase, 298.15 K)

C10H6ClN (±2 kJ/mol):

isomer: ΔH relative to the lowest isomer listed (kJ/mol)
C#Cc1cccc2cc(Cl)[nH]c12: 0
C#Cc1ccc2c(Cl)c[nH]c2c1: 8
N#Cc1ccc(CC#CCl)cc1: 75

C6H6N2O4 (±2 kJ/mol):

CC(=O)N1C(=O)CC(=O)NC1=O: 0
CC(=O)Oc1nc(C(N)=O)co1: 98
O=C1CC(=O)N([C@@H]2CO2)C(=O)N1: 128
N#CCC(=O)/C=C/[C@@H](O)[N+](=O)[O-]: 494
O=[N+]([O-])/C=C/C=C/C=C/[N+](=O)[O-]: 791

C3H7ClO3 (±1.4 kJ/mol):

OCC(O)(O)CCl: 0
CO[C@@](O)(Cl)CO: 32

C11H12O3 (±3 kJ/mol):

O=C(O)/C=C/c1cccc(CCO)c1: 0
O=C(O)c1cccc(/C=C/CCO)c1: 3
O=C(O)C/C=C/c1cccc(CO)c1: 16
O=C(O)Cc1cccc(/C=C/CO)c1: 16
COc1cccc(/C=C/CC(=O)O)c1: 40
CO/C=C/c1cccc(C(=O)OC)c1: 77

C12H21NO2 (±1 kJ/mol):

CC[C@@]12OCC[C@@H]1C[C@@H]2/C=N\OC(C)C: 0
CC[C@@]12OCC[C@@H]1C[C@H]2/C=N/OC(C)C: 2
CC[C@@]12OCC[C@@H]1C[C@H]2/C=N\OC(C)C: 2

C8H13BrO2 (±2 kJ/mol):

CC(=O)O[C@H]1CC[C@H](Br)CC1: 0
COC(=O)[C@H]1CC[C@H](Br)CC1: 22
CC(C)(C)/C(O)=C/C(=O)CBr: 70
CC(=O)CCC[C@@H](Br)C(C)=O: 71

C10H20O2 (±0.9 kJ/mol):

COC[C@H]1CC[C@H](COC)CC1: 0
COC[C@H]1CC[C@@H](COC)CC1: 13

C11H16O2 (±1 kJ/mol):

C=C(CO/C=C/[C@@H]1CO1)C1CCC1: 0
C=C(CO/C=C\[C@@H]1CO1)C1CCC1: 3